Conformers, computed (gas phase, atoms numbered as in the SMILES, hydrogens last, machine-learned potential, ±0.1 kcal/mol)

COC(C)(C)CC#N

conformer,shape,ΔE (kcal/mol)
1,C1-O2-C3-C4 63°; O2-C3-C6-C7 -179°,0.00
2,C1-O2-C3-C4 -48°; O2-C3-C6-C7 177°,0.57
3,C1-O2-C3-C4 -53°; O2-C3-C6-C7 65°,0.84
4,C1-O2-C3-C4 180°; O2-C3-C6-C7 53°,1.04

COC(C)(C)CC(=O)O

conformer,shape,ΔE (kcal/mol)
1,C1-O2-C3-C4 -71°; O2-C3-C6-C7 -66°; C3-C6-C7-O8 -133°; C6-C7-O9-H21 -6°; hydrogen bond O9-H···O2 1.79 Å,0.00
2,C1-O2-C3-C4 -173°; O2-C3-C6-C7 50°; C3-C6-C7-O8 80°; C6-C7-O9-H21 178°,0.90
3,C1-O2-C3-C4 57°; O2-C3-C6-C7 171°; C3-C6-C7-O8 73°; C6-C7-O9-H21 179°,1.34
4,C1-O2-C3-C4 -56°; O2-C3-C6-C7 167°; C3-C6-C7-O8 72°; C6-C7-O9-H21 179°,1.42
5,C1-O2-C3-C4 177°; O2-C3-C6-C7 -75°; C3-C6-C7-O8 -50°; C6-C7-O9-H21 177°,2.54

COC(C)(C)CC(C)=O

conformer,shape,ΔE (kcal/mol)
1,C1-O2-C3-C4 -170°; O2-C3-C6-C7 64°; C3-C6-C7-C8 -80°,0.00
2,C1-O2-C3-C4 62°; O2-C3-C6-C7 -180°; C3-C6-C7-C8 180°,0.02
3,C1-O2-C3-C4 175°; O2-C3-C6-C7 -167°; C3-C6-C7-C8 108°,0.60
4,C1-O2-C3-C4 71°; O2-C3-C6-C7 -170°; C3-C6-C7-C8 110°,0.73
5,C1-O2-C3-C4 -172°; O2-C3-C6-C7 33°; C3-C6-C7-C8 65°,0.95

COC(C)(C)CC(C)C

conformer,shape,ΔE (kcal/mol)
1,C1-O2-C3-C4 55°; O2-C3-C6-C7 -66°; C3-C6-C7-C8 -172°,0.00
2,C1-O2-C3-C4 -69°; O2-C3-C6-C7 -75°; C3-C6-C7-C8 -174°,0.44
3,C1-O2-C3-C4 58°; O2-C3-C6-C7 -62°; C3-C6-C7-C8 144°,0.89
4,C1-O2-C3-C4 -170°; O2-C3-C6-C7 35°; C3-C6-C7-C8 -176°,1.38
5,C1-O2-C3-C4 61°; O2-C3-C6-C7 -174°; C3-C6-C7-C8 97°,1.54